## Enthalpies of isomers (calculated, gas phase, 298.15 K)

### C5H6N2O2 (±1.7 kJ/mol)

| isomer | ΔH relative to the lowest isomer listed (kJ/mol) |
| --- | --- |
| COC(=O)n1ccnc1 | 0 |
| COC(=O)n1cccn1 | 50 |
| O=Cc1c[nH]cc1NO | 196 |
| Cn1ccc(C(=O)O)n1 | 5 |
| COc1nnccc1O | 127 |

### C3H5Cl (±0.6 kJ/mol)

| isomer | ΔH relative to the lowest isomer listed (kJ/mol) |
| --- | --- |
| C/C=C/Cl | 2 |
| C/C=C\Cl | 0 |